# Enthalpies of isomers (calculated, isolated molecules, 298.15 K, ±0.013 eV)

## C6H11NO2

isomer	enthalpy above the lowest of these (eV)
CC(=O)N[C@@H]1CCCO1	0.000
N[C@@H]1CC[C@H]1CC(=O)O	0.302
NC[C@@H]1CC[C@H]1C(=O)O	0.309
CC(=O)O[C@@H]1CC[C@H]1N	0.551
CC(=O)N[C@@H]1C[C@@H]1CO	0.681
CO[C@@H]1CC[C@H]1C(N)=O	0.799
COC[C@@H]1C[C@H]1C(N)=O	0.956
O=[N+]([O-])C1CCCCC1	2.414
C[C@@H]1CC[C@@H]([N+](=O)[O-])C1	2.578
CC[C@@H]1CC[C@H]1[N+](=O)[O-]	3.363
CC(C)[C@@H]1C[C@H]1[N+](=O)[O-]	3.450
CN(C)[C@@H]1C=CCOO1	3.999

## C16H24N2OS

isomer	enthalpy above the lowest of these (eV)
c1cncc(CS[C@@H]2NCC[C@@H]3CCOCCC[C@@H]32)c1	0.000
c1cncc(CS[C@@H]2NCC[C@@H]3CCOCCC[C@H]32)c1	0.073
c1cncc(CS[C@@H]2NCC[C@H]3CCOCCC[C@@H]32)c1	0.171
c1cncc(CS[C@@H]2NCC[C@H]3CCOCCC[C@H]32)c1	0.193

## C9H16N2O2S

isomer	enthalpy above the lowest of these (eV)
COC(=O)[C@@H]1CC[C@H]2CSCN[C@@H]2N1	0.000
COC(=O)[C@@H]1CC[C@H]2CSCN[C@H]2N1	0.143
COC(=O)[C@@H]1CC[C@@H]2CSCN[C@H]2N1	0.216
COC(=O)[C@@H]1CC[C@@H]2CSCN[C@@H]2N1	0.376